A distorted molecule, calculated positions (pm) and forces (nN, ±0.014). Atoms in the order of the SMILES, hydrogens last

**C=C(Cc1ccccc1)[C@H]1CO1**

Energy above the relaxed shape: 306 zJ

C1: at (-108.3, -271.9, 40.2); force (-0.687, 0.921, 0.456)
C2: at (-87.4, -146.6, 81.7); force (5.579, -0.150, 1.238)
C3: at (66.8, -97.6, 125.2); force (-6.355, -1.585, -6.851)
C4: at (104.2, 9.3, 29.9); force (1.080, 3.136, -3.670)
C5: at (131.0, 141.7, 72.4); force (-1.278, -4.904, 8.610)
C6: at (169.1, 237.4, -9.9); force (3.025, 6.039, -1.442)
C7: at (186.2, 210.4, -144.9); force (2.041, 9.132, -1.584)
C8: at (153.9, 95.3, -198.0); force (-1.535, -5.517, 0.717)
C9: at (112.1, -5.6, -114.2); force (-1.756, -5.952, 4.726)
C10: at (-188.7, -40.1, 93.6); force (-1.044, -3.359, -2.416)
C11: at (-249.3, 14.8, -26.4); force (-3.351, 2.904, 6.041)
O12: at (-324.0, -83.3, 58.2); force (2.060, 2.191, -0.966)
H13: at (-209.7, -295.4, 18.7); force (-1.107, -0.628, -0.476)
H14: at (-36.8, -352.6, 32.2); force (0.444, 0.637, 0.141)
H15: at (125.5, -183.3, 121.7); force (1.852, -2.280, -0.477)
H16: at (54.4, -71.1, 220.9); force (0.017, 2.537, 5.633)
H17: at (131.2, 156.8, 191.2); force (-0.203, -0.046, -4.415)
H18: at (202.7, 337.2, 32.0); force (-1.046, -2.051, -1.084)
H19: at (220.3, 294.3, -217.3); force (-0.738, -2.204, 2.451)
H20: at (164.5, 69.9, -297.2); force (0.338, -0.104, -3.352)
H21: at (85.2, -114.0, -144.5); force (0.875, 3.249, -0.284)
H22: at (-182.3, 19.7, 178.4); force (0.039, 1.622, 2.251)
H23: at (-288.0, 119.3, -16.5); force (0.402, -1.760, -0.591)
H24: at (-220.7, -18.4, -116.9); force (1.345, -1.830, -4.656)